**Computed conformers (isolated molecules, atoms numbered as in the SMILES, hydrogens last, from a machine-learned potential, ±0.1 kcal/mol)**

CN(C)[C@H]1CC[C@H](/C(Cl)=N/OC#N)CNC1

conformer	shape	relative energy (kcal/mol)
1	C1-N2-C4-C5 -78°; C6-C7-C8-Cl9 -59°; C8-N10-O11-C12 -179°	0.00
2	C1-N2-C4-C5 66°; C6-C7-C8-Cl9 -60°; C8-N10-O11-C12 -180°	0.25
3	C1-N2-C4-C5 58°; C6-C7-C8-Cl9 -58°; C8-N10-O11-C12 179°	0.66
4	C1-N2-C4-C5 -78°; C6-C7-C8-Cl9 -58°; C8-N10-O11-C12 -180°	1.02

CN(C)[C@H]1CC[C@H](/C(Cl)=N\OC#N)CNC1

conformer	shape	relative energy (kcal/mol)
1	C1-N2-C4-C5 -48°; C6-C7-C8-Cl9 -75°; C8-N10-O11-C12 180°	0.00
2	C1-N2-C4-C5 -177°; C6-C7-C8-Cl9 -47°; C8-N10-O11-C12 -178°	0.13
3	C1-N2-C4-C5 156°; C6-C7-C8-Cl9 -50°; C8-N10-O11-C12 -178°	0.66
4	C1-N2-C4-C5 68°; C6-C7-C8-Cl9 -46°; C8-N10-O11-C12 -179°	0.77
5	C1-N2-C4-C5 -79°; C6-C7-C8-Cl9 -46°; C8-N10-O11-C12 -179°	0.81

CN(C)[C@H]1CC[C@@H](/C(Cl)=N/OC#N)CNC1

conformer	shape	relative energy (kcal/mol)
1	C1-N2-C4-C5 53°; C6-C7-C8-Cl9 -71°; C8-N10-O11-C12 180°; hydrogen bond N15-H···N2 2.26 Å	0.00
2	C1-N2-C4-C5 -49°; C6-C7-C8-Cl9 61°; C8-N10-O11-C12 -179°	3.30
3	C1-N2-C4-C5 59°; C6-C7-C8-Cl9 65°; C8-N10-O11-C12 -177°	3.42
4	C1-N2-C4-C5 170°; C6-C7-C8-Cl9 60°; C8-N10-O11-C12 179°	3.84

CN(C)[C@H]1CC[C@@H](/C(Cl)=N\OC#N)CNC1

conformer	shape	relative energy (kcal/mol)
1	C1-N2-C4-C5 -179°; C6-C7-C8-Cl9 60°; C8-N10-O11-C12 -178°	0.00
2	C1-N2-C4-C5 -170°; C6-C7-C8-Cl9 80°; C8-N10-O11-C12 -177°	0.64
3	C1-N2-C4-C5 -78°; C6-C7-C8-Cl9 105°; C8-N10-O11-C12 -177°	0.93
4	C1-N2-C4-C5 176°; C6-C7-C8-Cl9 -121°; C8-N10-O11-C12 179°	1.20